**Geometry (calculated, gas phase, Å, at the energy minimum)**

C#C[C@@H]1CC(=O)N(C2CC2)C1, C9H11NO:

Rotational constants (GHz): 2.346, 0.701, 0.566

22
C#C[C@@H]1CC(=O)N(C2CC2)C1 C9H11NO
C 0.2466 -2.7120 0.7823
H 1.7778 3.5074 -3.5291
N -0.0507 -0.2426 0.5037
C -0.8372 1.8535 -0.1463
C 0.6125 2.0927 -2.1954
H 1.1150 -1.1122 2.0571
H -1.7584 -2.0313 1.4558
C 0.3172 -1.3240 1.3552
H -1.8278 2.2352 -0.3741
C -0.1311 1.1855 -1.3318
H -0.8777 0.6593 -1.9293
H -0.0857 -2.7999 -0.2411
O -1.5536 0.7704 1.9249
H 1.7110 0.5637 -0.3470
C 1.2353 2.8443 -2.9024
C 0.7513 0.1306 -0.6461
H -0.6961 -2.6474 2.8020
C -0.7619 -2.2568 1.7992
H 0.9442 -0.7307 -1.2827
C -0.8970 0.7597 0.9065
H 1.0037 -3.4179 1.0851
H -0.2374 2.6724 0.2537

C#C[C@@H]1CC(=O)N(CC)C1, C8H11NO:

Rotational constants (GHz): 2.481, 0.857, 0.701

21
C#C[C@@H]1CC(=O)N(CC)C1 C8H11NO
H -1.3986 -3.5281 0.7009
H -1.2259 -1.4028 2.0007
C 1.4150 -0.4133 0.3268
H 0.4984 2.2347 0.8235
N 0.1138 -0.4786 0.7292
H -0.1854 -2.9354 -0.4377
C 1.5960 0.8871 -0.4361
H -1.7753 -2.1636 -0.3490
C -0.4433 -1.6880 1.2966
H -0.7806 4.0597 -2.7476
H 0.3595 -2.1675 1.8527
C -0.4639 3.3818 -1.9948
H -1.4579 0.9052 0.9056
O 2.2609 -1.2607 0.5331
C -0.9856 -2.6341 0.2361
C 0.3291 1.6847 -0.1034
H -1.2150 0.2795 -0.7343
C -0.7063 0.5831 0.1856
H 1.6454 0.6538 -1.5005
C -0.0992 2.6192 -1.1356
H 2.5189 1.3834 -0.1520

C#C[C@@H]1CC(=O)N(Cl)C1, C6H6ClNO:

Rotational constants (GHz): 2.944, 0.859, 0.690

15
C#C[C@@H]1CC(=O)N(Cl)C1 C6H6ClNO
C 1.0098 0.5537 0.5224
H 1.4813 0.7155 1.4870
C -0.4152 -0.0121 0.6094
O 2.9640 -0.5060 -0.5113
C 1.7804 -0.4631 -0.3003
H -1.2280 -1.6868 -0.5648
H 1.0228 1.4945 -0.0292
Cl 1.2319 -2.3510 -2.0840
C -2.3222 1.8341 0.7971
H -3.0816 2.5724 0.8710
N 0.8338 -1.3498 -0.7860
C -1.4607 0.9952 0.7207
H -0.8126 -0.2500 -1.5288
C -0.5300 -0.8607 -0.6677
H -0.4738 -0.6862 1.4646

C#C[C@@H]1CC(=O)N(NC(C)=O)C1, C8H10N2O2:

Rotational constants (GHz): 1.966, 0.572, 0.511

22
C#C[C@@H]1CC(=O)N(NC(C)=O)C1 C8H10N2O2
C -2.6253 0.6045 3.3587
C -1.4581 -0.7147 1.3638
H -3.0859 1.1356 4.1541
C 0.6498 -1.2389 0.3340
C -0.0405 -1.2175 1.6786
C -1.2481 0.1543 0.1141
H -0.0092 -2.1875 2.1650
C 2.1604 1.1654 -2.8105
H 3.1771 0.8190 -2.6366
C -2.1027 -0.0003 2.4570
H 0.4953 -0.4980 2.2991
H 0.4809 -0.7400 -2.4482
H -0.9218 1.1603 0.3824
O 1.5242 1.4806 -0.5196
N 0.3706 -0.0634 -1.7114
N -0.1823 -0.5763 -0.5553
H -2.1338 0.2073 -0.5135
H -2.0769 -1.5684 1.0826
H 2.1904 2.2375 -2.9825
O 1.7171 -1.7199 0.0414
H 1.7568 0.6653 -3.6876
C 1.3621 0.8952 -1.5657

C#C[C@@H]1CC(=O)N(O)C1, C6H7NO2:

Rotational constants (GHz): 3.803, 1.079, 0.886

16
C#C[C@@H]1CC(=O)N(O)C1 C6H7NO2
C -0.3524 -0.7707 0.3520
H 1.7925 -1.1611 0.7414
C -1.1425 -0.7739 1.5755
N 0.3122 0.4305 -1.4749
C -0.8895 0.2152 -0.7051
H -1.6780 -0.2145 -1.3165
O 2.4885 0.9169 -1.0867
H 1.2061 0.3807 1.3659
H 1.1939 1.6823 -2.5072
C -1.7921 -0.7569 2.5900
C 1.4493 0.3899 -0.7327
H -0.3664 -1.7692 -0.0847
C 1.1142 -0.3350 0.5488
O 0.2703 1.3682 -2.4985
H -2.3627 -0.7471 3.4852
H -1.2433 1.1447 -0.2526

C#C[C@@H]1CC(=O)N(OC)C1, C7H9NO2:

Rotational constants (GHz): 3.017, 0.822, 0.682

19
C#C[C@@H]1CC(=O)N(OC)C1 C7H9NO2
H 2.2687 0.5213 0.1950
N -0.3989 -0.7890 0.1460
H 1.7286 3.9723 -2.3532
H -2.6363 -1.8834 0.7391
O 1.1704 -1.6668 1.5860
C -1.7816 -2.5530 0.6456
O -0.8405 -2.0309 -0.2898
H -1.4533 0.5224 -1.1109
C 1.3143 3.2396 -1.7064
H -2.0960 -3.5064 0.2318
C -0.4308 0.2660 -0.8470
H 1.5585 1.0978 1.7034
C 0.2903 1.3911 -0.0885
H -0.4298 1.8560 0.5857
H -1.3082 -2.7033 1.6133
C 1.3353 0.6329 0.7479
C 0.7476 -0.7544 0.9190
C 0.8469 2.4100 -0.9680
H 0.1150 -0.0223 -1.7491